## Bond dissociation enthalpy by substituent (calculated, gas phase, 298.15 K, ±0.019 eV)

substituent	molecule	product	bond dissociation enthalpy (eV)
fluoro	O=C(O)CC(F)F	O=C(O)[CH]C(F)F + [H]	4.265
methyl	CC(F)CC(=O)O	CC(F)[CH]C(=O)O + [H]	4.161
4-aminophenyl	Nc1ccc(C(F)CC(=O)O)cc1	Nc1ccc(C(F)[CH]C(=O)O)cc1 + [H]	4.145
cyano	N#CC(F)CC(=O)O	N#CC(F)[CH]C(=O)O + [H]	4.256
difluoromethyl	O=C(O)CC(F)C(F)F	O=C(O)[CH]C(F)C(F)F + [H]	4.236
mercapto	O=C(O)CC(F)S	O=C(O)[CH]C(F)S + [H]	4.122
H	O=C(O)CCF	O=C(O)[CH]CF + [H]	4.156
bromo	O=C(O)CC(F)Br	O=C(O)[CH]C(F)Br + [H]	4.130
chloro	O=C(O)CC(F)Cl	O=C(O)[CH]C(F)Cl + [H]	4.192
dimethylamino	CN(C)C(F)CC(=O)O	CN(C)C(F)[CH]C(=O)O + [H]	4.205

substituent	molecule	product	bond dissociation enthalpy (eV)
acetamido	CC(=O)NCC(N)c1ccco1	CC(=O)NC[CH]c1ccco1 + [NH2]	3.186
allyl	C=CCCC(N)c1ccco1	C=CCC[CH]c1ccco1 + [NH2]	3.110
4-aminophenyl	Nc1ccc(CC(N)c2ccco2)cc1	Nc1ccc(C[CH]c2ccco2)cc1 + [NH2]	3.200
cyclopropyl	NC(CC1CC1)c1ccco1	[NH2] + [CH](CC1CC1)c1ccco1	3.116
H	CC(N)c1ccco1	C[CH]c1ccco1 + [NH2]	3.093
cyano	N#CCC(N)c1ccco1	N#CC[CH]c1ccco1 + [NH2]	3.148
4-methoxyphenyl	COc1ccc(CC(N)c2ccco2)cc1	COc1ccc(C[CH]c2ccco2)cc1 + [NH2]	3.163
4-methylphenyl	Cc1ccc(CC(N)c2ccco2)cc1	Cc1ccc(C[CH]c2ccco2)cc1 + [NH2]	3.179
methylsulfonyl	CS(=O)(=O)CC(N)c1ccco1	CS(=O)(=O)C[CH]c1ccco1 + [NH2]	3.028
2-thienyl	NC(Cc1cccs1)c1ccco1	[NH2] + [CH](Cc1cccs1)c1ccco1	3.173

substituent	molecule	product	bond dissociation enthalpy (eV)
H	NCC(N)C(=O)O	NC[CH]C(=O)O + [NH2]	3.616
cyanomethyl	N#CCNC(CN)C(=O)O	N#CC[NH] + NC[CH]C(=O)O	3.476
tert-butyl	CC(C)(C)NC(CN)C(=O)O	CC(C)(C)[NH] + NC[CH]C(=O)O	3.465
methoxymethyl	COCNC(CN)C(=O)O	COC[NH] + NC[CH]C(=O)O	3.466
isopropyl	CC(C)NC(CN)C(=O)O	CC(C)[NH] + NC[CH]C(=O)O	3.482
cyano	N#CNC(CN)C(=O)O	N#C[NH] + NC[CH]C(=O)O	3.239